# Geometry, calculated (gas phase, Å, at the energy minimum)

23
C7H14N2
C -0.418 -1.153 0.302
C 0.776 -1.975 -1.456
H -1.917 -1.211 1.703
H -0.597 0.382 -1.107
H 0.318 -1.526 1.034
H 1.258 2.733 -0.059
H 1.628 0.006 -2.007
H -1.993 1.445 1.024
H -1.276 -1.887 -1.343
C 0.158 0.066 -0.375
C 0.141 1.071 0.760
H 0.145 3.187 1.230
C -1.246 0.735 1.384
N -1.612 -0.638 0.930
C 1.334 -0.543 -1.115
H 0.617 -2.112 -2.523
H 0.928 0.810 1.474
C 0.277 2.530 0.370
H -0.478 2.795 -0.372
N -0.514 -2.167 -0.734
H 1.482 -2.736 -1.129
H -1.218 0.810 2.472
H 2.206 -0.623 -0.464
SMILES: C[C@H]1CN[C@H]2NCC[C@@H]21